Geometry, calculated (isolated molecules, Å, at the energy minimum):

**CC(=O)[C@@H](O[C@H]1CS[C@@H]1C(F)(F)F)C(=O)[C@@H](C(=O)O)[N+](=O)[O-], C10H10F3NO7S**

Rotational constants (GHz): 0.411, 0.182, 0.156

32
CC(=O)[C@@H](O[C@H]1CS[C@@H]1C(F)(F)F)C(=O)[C@@H](C(=O)O)[N+](=O)[O-]
H 2.5214 -1.4115 -1.3687
H 1.6459 1.4784 -1.2128
H -0.3942 1.1504 0.4252
C -0.5703 -0.2086 2.0926
C 1.8725 -0.1448 0.2694
S 3.8868 0.5452 -0.8440
O -0.7492 0.7366 -2.3078
O -3.3437 -1.0196 -2.9823
C -2.8874 -1.5671 -2.0234
F 1.0912 2.8289 0.8946
H -1.0257 1.7244 2.8278
O -3.4673 -2.5612 -1.3428
C 2.3302 2.4033 0.5736
O -0.1178 -1.1402 -3.2032
H -4.3366 -2.7088 -1.7380
O -2.8506 -0.0464 0.2311
H -0.9997 -2.1357 -1.1425
C 2.9251 -0.9687 -0.4613
C 2.2607 1.2156 -0.3513
C -1.7517 -0.3570 -0.1418
C -1.5511 -1.2324 -1.3883
H 2.0469 -0.1417 1.3455
N -0.7297 -0.4821 -2.3870
C -0.4753 0.0687 0.5757
H -2.4404 0.7513 2.4588
F 2.9619 3.4268 0.0004
H 3.4523 -1.7067 0.1331
C -1.4401 0.7164 2.8866
O 0.0757 -1.1084 2.5691
O 0.5807 -0.6244 -0.0296
H -1.4704 0.3894 3.9207
F 2.9500 2.1299 1.7204

**C[S@@](=O)CC[Si](C)(C)C, C6H16OSSi**

Rotational constants (GHz): 2.150, 0.498, 0.476

25
C[S@@](=O)CC[Si](C)(C)C
C -0.6010 0.5571 0.5210
H 0.3773 3.4613 -0.5747
H 2.5293 1.2847 -0.0033
H -0.2076 1.1552 1.3481
C 2.1305 0.7157 -0.8443
H 0.5051 3.1609 -2.3067
H -1.6574 0.8242 0.4177
H 2.6832 1.0102 -1.7378
O -0.5248 -0.4668 3.4898
S -1.2884 -1.2268 2.4696
H -1.0618 3.0534 -1.5072
C -0.7785 -2.9418 2.6217
Si 0.3019 1.0323 -1.0579
H 0.3095 -2.9812 2.6221
H -1.4321 0.1402 -2.5943
H 0.5657 -1.2177 1.0099
H 2.3397 -0.3392 -0.6614
H -0.1641 -1.0569 -2.3270
C -0.3554 0.0070 -2.4769
H -1.1653 -3.3072 3.5692
C 0.0025 2.8437 -1.3919
H -0.9544 -1.5667 0.1480
C -0.4767 -0.9151 0.8832
H 0.1181 0.2955 -3.4166
H -1.1953 -3.5221 1.7997